## Computed bond lengths and angles (gas phase, atoms numbered as in the SMILES, hydrogens last)

### C=C(C)CC(=O)[C@H](O)[C@@H]1CO1

bond: length (Å)
- C1=C2: 1.334
- C2-C3: 1.499
- C2-C4: 1.507
- C4-C5: 1.511
- C5=O6: 1.211
- C5-C7: 1.528
- C7-O8: 1.396
- C7-C9: 1.514
- C9-C10: 1.458
- C10-O11: 1.435
- O11-C9: 1.427
- C1-H12: 1.081
- C1-H13: 1.081
- C3-H14: 1.092
- C3-H15: 1.091
- C3-H16: 1.087
- C4-H17: 1.090
- C4-H18: 1.092
- C7-H19: 1.097
- O8-H20: 0.968
- C9-H21: 1.085
- C10-H22: 1.082
- C10-H23: 1.080

angle: value (degrees)
- C1-C2-C3: 122.7
- C1-C2-C4: 121.7
- C3-C2-C4: 115.6
- C2-C4-C5: 112.6
- C4-C5-O6: 122.7
- C4-C5-C7: 118.5
- O6-C5-C7: 118.8
- C5-C7-O8: 109.6
- C5-C7-C9: 109.4
- O8-C7-C9: 112.5
- C7-C9-C10: 121.2
- C7-C9-O11: 115.5
- C10-C9-O11: 59.6
- C9-C10-O11: 59.1

### C=C(C)CC(=O)[C@H](O)CN

bond: length (Å)
- C1=C2: 1.334
- C2-C3: 1.499
- C2-C4: 1.508
- C4-C5: 1.510
- C5=O6: 1.213
- C5-C7: 1.523
- C7-O8: 1.406
- C7-C9: 1.518
- C9-N10: 1.458
- C1-H11: 1.082
- C1-H12: 1.081
- C3-H13: 1.091
- C3-H14: 1.092
- C3-H15: 1.087
- C4-H16: 1.090
- C4-H17: 1.090
- C7-H18: 1.097
- O8-H19: 0.968
- C9-H20: 1.090
- C9-H21: 1.094
- N10-H22: 1.012
- N10-H23: 1.010

angle: value (degrees)
- C1-C2-C3: 122.5
- C1-C2-C4: 121.7
- C3-C2-C4: 115.7
- C2-C4-C5: 112.4
- C4-C5-O6: 122.4
- C4-C5-C7: 118.6
- O6-C5-C7: 118.9
- C5-C7-O8: 109.3
- C5-C7-C9: 111.8
- O8-C7-C9: 109.3
- C7-C9-N10: 108.8

### C=C(C)CC(=O)[C@H](O)Cc1ccccc1

bond: length (Å)
- C1=C2: 1.334
- C2-C3: 1.500
- C2-C4: 1.507
- C4-C5: 1.513
- C5=O6: 1.213
- C5-C7: 1.521
- C7-O8: 1.402
- C7-C9: 1.536
- C9-C10: 1.505
- C10:C11: 1.395
- C11:C12: 1.392
- C12:C13: 1.389
- C13:C14: 1.391
- C14:C15: 1.389
- C15:C10: 1.398
- C1-H16: 1.082
- C1-H17: 1.081
- C3-H18: 1.087
- C3-H19: 1.091
- C3-H20: 1.092
- C4-H21: 1.091
- C4-H22: 1.090
- C7-H23: 1.097
- O8-H24: 0.968
- C9-H25: 1.091
- C9-H26: 1.091
- C11-H27: 1.083
- C12-H28: 1.081
- C13-H29: 1.081
- C14-H30: 1.081
- C15-H31: 1.080

angle: value (degrees)
- C1-C2-C3: 122.7
- C1-C2-C4: 121.6
- C3-C2-C4: 115.7
- C2-C4-C5: 112.6
- C4-C5-O6: 122.1
- C4-C5-C7: 118.7
- O6-C5-C7: 119.2
- C5-C7-O8: 109.5
- C5-C7-C9: 112.5
- O8-C7-C9: 111.0
- C7-C9-C10: 114.4
- C9-C10-C11: 120.5
- C9-C10-C15: 121.0
- C11-C10-C15: 118.5